A distorted molecule, calculated positions (Å) and forces (eV/Å, ±0.009). Atoms in the order of the SMILES, hydrogens last

C[C@@H](CF)N=[N+]=[N-]

Energy above the relaxed shape: 1.19 eV

atom	x (Å)	y (Å)	z (Å)	Fx (eV/Å)	Fy (eV/Å)	Fz (eV/Å)
C1	1.47	0.23	0.00	5.95	0.39	-2.96
C2	0.08	0.06	-0.24	-2.14	1.08	-1.12
C3	-0.38	-1.22	0.29	-3.12	0.46	4.30
F4	-1.81	-1.32	0.05	1.68	0.04	0.38
N5	-0.56	1.27	0.45	-1.54	-1.16	-1.63
N6	-1.73	1.48	-0.03	-2.20	1.47	0.02
N7	-2.79	1.86	-0.33	3.60	-1.44	0.87
H8	2.15	-0.62	-0.56	-1.80	1.95	1.32
H9	1.79	0.23	1.02	-0.13	0.10	0.64
H10	1.84	1.24	-0.50	-0.61	-1.95	1.18
H11	-0.10	0.07	-1.35	-0.15	0.28	0.97
H12	-0.22	-1.25	1.52	-0.49	0.06	-3.09
H13	0.03	-2.08	-0.12	0.94	-1.29	-0.89